**Vibrations, computed (isolated molecules, harmonic)**

**[N-]=[N+]=CC(=O)CC1CCC1, C7H10N2O**

Vibrational wavenumbers, cm⁻¹: 42, 62, 114, 127, 151, 194, 296, 383, 408, 487, 518, 552, 591, 604, 712, 778, 798, 858, 896, 920, 938, 972, 986, 1058, 1111, 1131, 1163, 1195, 1204, 1252, 1262, 1265, 1271, 1279, 1306, 1330, 1377, 1390, 1483, 1490, 1493, 1518, 1711, 2140, 3044, 3048, 3053, 3069, 3072, 3106, 3116, 3119, 3136, 3252
Zero-point energy: 102.7 kcal/mol
Entropy at 298.15 K (vibrations below 60 cm^-1 counted as 60): 413.0 J/(mol K)
Rotational constants (GHz): 1.886, 0.974, 0.737

**[N-]=[N+]=CC(=O)CC=O, C4H4N2O2**

Vibrational wavenumbers, cm⁻¹: 28, 84, 108, 143, 242, 343, 448, 471, 473, 562, 618, 726, 828, 952, 1006, 1060, 1126, 1154, 1219, 1296, 1404, 1410, 1458, 1698, 1781, 2174, 2979, 3058, 3139, 3274
Zero-point energy: 50.4 kcal/mol
Entropy at 298.15 K (vibrations below 60 cm^-1 counted as 60): 376.6 J/(mol K)
Rotational constants (GHz): 6.015, 0.988, 0.931

**[N-]=[N+]=CC(=O)CCO, C4H6N2O2**

Vibrational wavenumbers, cm⁻¹: 49, 122, 131, 176, 255, 341, 432, 462, 535, 545, 554, 609, 674, 775, 896, 966, 1066, 1105, 1160, 1187, 1225, 1265, 1354, 1402, 1415, 1435, 1452, 1511, 1703, 2149, 3029, 3033, 3077, 3110, 3259, 3793
Zero-point energy: 66.1 kcal/mol
Entropy at 298.15 K (vibrations below 60 cm^-1 counted as 60): 373.6 J/(mol K)
Rotational constants (GHz): 4.472, 1.185, 0.988